Proton affinities (computed, gas phase, 298.15 K, ±0.6 kcal/mol)

**CSCNS(=O)(=O)c1cccc(C)c1**

| ion formed | atom | proton affinity (kcal/mol) |
| --- | --- | --- |
| CSCNS(=O)(=[OH+])c1cccc(C)c1 | O | 203.8 |

**CSCNS(=O)(=O)c1cccc(CO)c1**

| ion formed | atom | proton affinity (kcal/mol) |
| --- | --- | --- |
| CSCNS(=O)(=[OH+])c1cccc(CO)c1 | O | 204.3 |
| C[SH+]CNS(=O)(=O)c1cccc(CO)c1 | S | 203.4 |
| CSCNS(=O)(=O)c1cccc(C[OH2+])c1 | O | 196.2 |

**CSCNS(=O)(=O)c1cccc(Cl)c1**

| ion formed | atom | proton affinity (kcal/mol) |
| --- | --- | --- |
| CSCNS(=O)(=[OH+])c1cccc(Cl)c1 | O | 199.6 |

**CSCNS(=O)(=O)c1cccc(F)c1**

| ion formed | atom | proton affinity (kcal/mol) |
| --- | --- | --- |
| C[SH+]CNS(=O)(=O)c1cccc(F)c1 | S | 200.9 |
| CSCNS(=O)(=[OH+])c1cccc(F)c1 | O | 199.3 |

**CSCNS(=O)(=O)c1cccc(N(C)C)c1**

| ion formed | atom | proton affinity (kcal/mol) |
| --- | --- | --- |
| CSCNS(=O)(=O)c1cccc([NH+](C)C)c1 | N | 221.5 |
| C[SH+]CNS(=O)(=O)c1cccc(N(C)C)c1 | S | 204.8 |
| CSCNS(=O)(=[OH+])c1cccc(N(C)C)c1 | O | 202.0 |

**CSCNS(=O)(=O)c1cccc(NC(C)=O)c1**

| ion formed | atom | proton affinity (kcal/mol) |
| --- | --- | --- |
| C[SH+]CNS(=O)(=O)c1cccc(NC(C)=O)c1 | S | 211.5 |
| CSCNS(=O)(=O)c1cccc(NC(C)=[OH+])c1 | O | 208.5 |
| CSCNS(=O)(=[OH+])c1cccc(NC(C)=O)c1 | O | 202.3 |